## Bond dissociation enthalpies, calculated (gas phase, 298.15 K, ±2 kJ/mol)

### NC(F)C(=O)OCBr

bond	radicals formed	bond dissociation enthalpy (kJ/mol)
C-N	[NH2] (amino radical) + O=C([CH]F)OCBr	369
C-F	N[CH]C(=O)OCBr + [F] (fluorine atom)	401
C-C	N[CH]F + O=[C]OCBr	377
C-O	NC(F)[C]=O + [O]CBr	402
C-O	NC(F)C([O])=O + [CH2]Br	371
C-Br	[CH2]OC(=O)C(N)F + [Br] (bromine atom)	283
N-H	[NH]C(F)C(=O)OCBr + [H] (hydrogen atom)	445
C-H	N[C](F)C(=O)OCBr + [H] (hydrogen atom)	364
C-H	NC(F)C(=O)O[CH]Br + [H] (hydrogen atom)	418

### NC(F)C(=O)OCC(=O)O

bond	radicals formed	bond dissociation enthalpy (kJ/mol)
C-N	[NH2] (amino radical) + O=C(O)COC(=O)[CH]F	371
C-F	N[CH]C(=O)OCC(=O)O + [F] (fluorine atom)	406
C-C	N[CH]F + O=[C]OCC(=O)O	381
C-O	NC(F)[C]=O + [O]CC(=O)O	422
C-O	NC(F)C([O])=O + [CH2]C(=O)O	355
C-C	[CH2]OC(=O)C(N)F + O=[C]O	375
C-O	NC(F)C(=O)OC[C]=O + [OH] (hydroxyl radical)	457
N-H	[NH]C(F)C(=O)OCC(=O)O + [H] (hydrogen atom)	444
C-H	N[C](F)C(=O)OCC(=O)O + [H] (hydrogen atom)	370
C-H	NC(F)C(=O)O[CH]C(=O)O + [H] (hydrogen atom)	393
O-H	NC(F)C(=O)OCC([O])=O + [H] (hydrogen atom)	468

### NC(F)C(=O)OCC(F)(F)F

bond	radicals formed	bond dissociation enthalpy (kJ/mol)
C-N	[NH2] (amino radical) + O=C([CH]F)OCC(F)(F)F	371
C-F	N[CH]C(=O)OCC(F)(F)F + [F] (fluorine atom)	403
C-C	N[CH]F + O=[C]OCC(F)(F)F	380
C-O	NC(F)[C]=O + [O]CC(F)(F)F	417
C-O	NC(F)C([O])=O + [CH2]C(F)(F)F	375
C-C	[CH2]OC(=O)C(N)F + F[C](F)F	402
C-F	NC(F)C(=O)OC[C](F)F + [F] (fluorine atom)	530
N-H	[NH]C(F)C(=O)OCC(F)(F)F + [H] (hydrogen atom)	446
C-H	N[C](F)C(=O)OCC(F)(F)F + [H] (hydrogen atom)	366
C-H	NC(F)C(=O)O[CH]C(F)(F)F + [H] (hydrogen atom)	421

### NC(F)C(=O)OCC=O

bond	radicals formed	bond dissociation enthalpy (kJ/mol)
C-N	[NH2] (amino radical) + O=CCOC(=O)[CH]F	371
C-F	N[CH]C(=O)OCC=O + [F] (fluorine atom)	404
C-C	N[CH]F + O=[C]OCC=O	381
C-O	NC(F)[C]=O + [O]CC=O	418
C-O	NC(F)C([O])=O + [CH2]C=O	344
C-C	[CH2]OC(=O)C(N)F + [CH]=O (formyl radical)	338
N-H	[NH]C(F)C(=O)OCC=O + [H] (hydrogen atom)	448
C-H	N[C](F)C(=O)OCC=O + [H] (hydrogen atom)	367
C-H	NC(F)C(=O)O[CH]C=O + [H] (hydrogen atom)	375
C-H	NC(F)C(=O)OC[C]=O + [H] (hydrogen atom)	375